Conformers of C[C@@H](Nc1nnns1)[C@@]12CCCCSC[C@@H]1CCCC2 (computed, isolated molecules, atoms numbered as in the SMILES, hydrogens last, from a machine-learned potential, ±0.1 kcal/mol)

conformer  shape                                                                                                               relative energy (kcal/mol)
1          C1-C2-N3-C4 -112°; C2-N3-C4-N5 -11°; C1-C2-C9-C10 -72°; C2 on C9 axial; C10 on C9 equatorial; C15 on C16 axial      0.00
2          C1-C2-N3-C4 -132°; C2-N3-C4-N5 1°; C1-C2-C9-C10 76°; C2 on C9 axial; C10 on C9 equatorial; C15 on C16 axial         2.78
3          C1-C2-N3-C4 43°; C2-N3-C4-N5 2°; C1-C2-C9-C10 -66°; C2 on C9 axial; C10 on C9 equatorial; C15 on C16 axial          2.80
4          C1-C2-N3-C4 -114°; C2-N3-C4-N5 168°; C1-C2-C9-C10 55°; C2 on C9 equatorial; C10 on C9 axial; C15 on C16 equatorial  3.37
5          C1-C2-N3-C4 -85°; C2-N3-C4-N5 164°; C1-C2-C9-C10 147°; C2 on C9 axial; C10 on C9 equatorial; C15 on C16 axial       5.11